Geometry of C[C@H]1C[C@@H](C#Cc2ncns2)O[C@H](O)[C@@]1(O)C(F)(F)F, C11H11F3N2O3S (computed, isolated molecules, Å, at the energy minimum)

31
C[C@H]1C[C@@H](C#Cc2ncns2)O[C@H](O)[C@@]1(O)C(F)(F)F C11H11F3N2O3S
H -2.5432 -0.0450 0.5293
H -3.5587 0.2192 -1.6942
C -0.4769 -0.5021 0.7660
C -1.8912 -0.6582 -1.3502
H -1.8984 2.4979 -1.7622
H -0.5506 -0.4516 1.8533
C -1.8529 -0.8199 0.1820
O -3.2186 -0.6720 -1.8238
C 5.5144 2.0048 2.8486
C 1.3951 1.1067 0.6900
H -3.3235 -2.4112 0.2256
H -2.4981 -2.1199 1.7611
C 2.5036 1.3058 1.1247
C -2.3674 -2.1637 0.6804
N 4.1599 1.8845 2.8002
H 5.9961 2.2887 3.7712
H -1.6634 -2.9645 0.4605
N 6.2378 1.7774 1.7741
H -0.6191 1.6364 0.6048
C -1.2208 -1.8028 -2.1260
F -1.1043 -1.5051 -3.4238
H -1.0756 0.7232 -2.8206
H 0.2426 -1.2802 0.5185
C 0.0326 0.8345 0.2465
C 3.8271 1.5323 1.5769
S 5.2041 1.3714 0.5645
O -2.1380 1.6749 -1.3304
O 0.0386 0.8545 -1.1857
C -1.2279 0.6790 -1.7448
F 0.0071 -2.0700 -1.6714
F -1.9305 -2.9250 -2.0450

Rotational constants (GHz): 0.716, 0.125, 0.122